Computed conformers (gas phase, atoms numbered as in the SMILES, hydrogens last, from a machine-learned potential, ±0.1 kcal/mol):

COC(=O)[C@H]1C[C@H]1C(=O)Oc1csnn1

conformer: shape | energy above the lowest (kcal/mol)
1: C1-O2-C3-O4 0°; O2-C3-C5-C6 144°; C6-C7-C8-O9 -36°; C7-C8-O10-C11 -176°; C8-O10-C11-C12 32° | 0.00
2: C1-O2-C3-O4 -4°; O2-C3-C5-C6 161°; C6-C7-C8-O9 -49°; C7-C8-O10-C11 -169°; C8-O10-C11-C12 -25° | 0.27
3: C1-O2-C3-O4 -3°; O2-C3-C5-C6 -148°; C6-C7-C8-O9 32°; C7-C8-O10-C11 180°; C8-O10-C11-C12 -6° | 0.70
4: C1-O2-C3-O4 5°; O2-C3-C5-C6 31°; C6-C7-C8-O9 32°; C7-C8-O10-C11 -180°; C8-O10-C11-C12 26° | 0.89
5: C1-O2-C3-O4 1°; O2-C3-C5-C6 -37°; C6-C7-C8-O9 162°; C7-C8-O10-C11 169°; C8-O10-C11-C12 23° | 1.35

COC(=O)COc1cccc(C(C)(C)C)c1

1: C1-O2-C3-O4 -3°; O2-C3-C5-O6 -28°; C3-C5-O6-C7 -66°; C5-O6-C7-C8 178°; C10-C11-C12-C13 -180° | 0.00
2: C1-O2-C3-O4 -2°; O2-C3-C5-O6 -25°; C3-C5-O6-C7 -69°; C5-O6-C7-C8 -2°; C10-C11-C12-C13 -60° | 0.03
3: C1-O2-C3-O4 2°; O2-C3-C5-O6 -160°; C3-C5-O6-C7 70°; C5-O6-C7-C8 -179°; C10-C11-C12-C13 -1° | 0.15
4: C1-O2-C3-O4 1°; O2-C3-C5-O6 -157°; C3-C5-O6-C7 68°; C5-O6-C7-C8 -177°; C10-C11-C12-C13 3° | 0.17
5: C1-O2-C3-O4 -1°; O2-C3-C5-O6 170°; C3-C5-O6-C7 -73°; C5-O6-C7-C8 -1°; C10-C11-C12-C13 180° | 0.36

C[C@H]1CCC(=O)[C@H](C(=O)O)C1

1: C5-C7-C8-O9 -15°; C7-C8-O10-H21 179° | 0.00
2: C5-C7-C8-O9 -140°; C7-C8-O10-H21 178° | 0.03
3: C5-C7-C8-O9 177°; C7-C8-O10-H21 2°; hydrogen bond O10-H···O6 1.71 Å | 0.25
4: C5-C7-C8-O9 -98°; C7-C8-O10-H21 -176° | 1.05
5: C5-C7-C8-O9 -130°; C7-C8-O10-H21 -6°; hydrogen bond O10-H···O6 2.02 Å | 1.13

CC(=O)NC(=O)[C@H]1CCCN[C@](C)(F)C1

1: C1-C2-N4-C5 177°; C2-N4-C5-O6 -178°; N4-C5-C7-C8 75° | 0.00
2: C1-C2-N4-C5 2°; C2-N4-C5-O6 -3°; N4-C5-C7-C8 159° | 0.28
3: C1-C2-N4-C5 1°; C2-N4-C5-O6 -4°; N4-C5-C7-C8 155° | 1.28
4: C1-C2-N4-C5 2°; C2-N4-C5-O6 0°; N4-C5-C7-C8 -88° | 1.47
5: C1-C2-N4-C5 -178°; C2-N4-C5-O6 178°; N4-C5-C7-C8 158° | 2.24

CC(=O)NC(=O)[C@H]1CCCN[C@@](C)(F)C1

1: C1-C2-N4-C5 1°; C2-N4-C5-O6 -3°; N4-C5-C7-C8 156° | 0.00
2: C1-C2-N4-C5 178°; C2-N4-C5-O6 -176°; N4-C5-C7-C8 75° | 0.06
3: C1-C2-N4-C5 -176°; C2-N4-C5-O6 175°; N4-C5-C7-C8 158° | 0.45
4: C1-C2-N4-C5 2°; C2-N4-C5-O6 -1°; N4-C5-C7-C8 -65° | 0.65
5: C1-C2-N4-C5 1°; C2-N4-C5-O6 -2°; N4-C5-C7-C8 151° | 3.41

COC(=O)CCCOC(F)(F)F

1: C1-O2-C3-O4 0°; O2-C3-C5-C6 172°; C3-C5-C6-C7 -68°; C5-C6-C7-O8 -61°; C6-C7-O8-C9 178° | 0.00
2: C1-O2-C3-O4 0°; O2-C3-C5-C6 -173°; C3-C5-C6-C7 68°; C5-C6-C7-O8 57°; C6-C7-O8-C9 100° | 0.79
3: C1-O2-C3-O4 1°; O2-C3-C5-C6 -176°; C3-C5-C6-C7 -175°; C5-C6-C7-O8 -62°; C6-C7-O8-C9 -179° | 0.80
4: C1-O2-C3-O4 0°; O2-C3-C5-C6 -178°; C3-C5-C6-C7 70°; C5-C6-C7-O8 175°; C6-C7-O8-C9 178° | 1.14
5: C1-O2-C3-O4 0°; O2-C3-C5-C6 180°; C3-C5-C6-C7 180°; C5-C6-C7-O8 180°; C6-C7-O8-C9 -180° | 1.66